Isomers of C3H4N4O2 (calculated, gas phase, 298.15 K, ±0.4 kcal/mol):

isomer,enthalpy above the lowest of these (kcal/mol)
Nc1cn(C(=O)O)nn1,0.0
O=C(O)Cc1nn[nH]n1,5.5
COC(=O)c1nnn[nH]1,20.9